Cube of single atoms of H, O and Si, Si7H6O6, computed:

Start (Å):
Si -0.03 -0.04 -0.05
O 1.32 -0.00 -0.01
H 2.73 -0.00 0.04
Si 2.89 1.20 0.01
O 2.88 2.50 0.03
H 1.79 2.90 0.03
Si 0.50 2.94 0.05
O -0.03 2.02 -0.12
H 0.09 -0.03 2.19
Si 1.97 0.12 2.85
O 2.89 0.54 2.87
H 2.88 1.79 2.91
Si 2.47 2.95 2.95
O 1.20 2.97 2.83
H 0.02 2.71 2.76
Si -0.04 1.36 2.84
O 2.83 -0.01 1.46
H 2.92 2.78 1.37
Si 0.01 2.84 1.44

Relaxed: Si7H6O6
Energy released: 96.8 eV, ±2%

Relaxed positions (Å):
Si -0.41 0.09 -1.17
O 1.16 -0.28 -0.72
H 3.65 0.08 -0.95
Si 2.48 0.44 -0.17
O 2.20 2.10 -0.35
H 2.76 2.64 0.26
Si 0.44 3.09 -0.56
O -0.43 1.71 -0.95
H -1.05 -0.04 2.44
Si 2.21 0.27 2.96
O 2.97 1.82 3.41
H 3.34 1.77 4.30
Si 2.94 3.72 2.92
O 1.27 3.75 2.71
H -0.35 1.06 4.51
Si -0.15 0.96 3.05
O 2.75 0.18 1.39
H 3.33 3.31 1.46
Si 0.16 2.88 1.89

Spring of single atoms of Li, Li24:

Start (Å):
Li 1.65 1.24 0.16
Li 0.51 2.04 0.49
Li -0.82 1.86 0.73
Li -1.77 1.21 1.12
Li -2.04 -0.22 1.46
Li -1.53 -1.35 1.64
Li -0.37 -2.02 1.95
Li 0.88 -1.81 2.25
Li 1.76 -0.97 2.54
Li 2.16 0.52 2.88
Li 1.42 1.52 3.15
Li 0.21 2.06 3.38
Li -1.05 1.83 3.60
Li -2.01 0.73 3.91
Li -1.97 -0.58 4.22
Li -1.23 -1.61 4.42
Li 0.02 -2.12 4.81
Li 1.32 -1.60 5.04
Li 1.97 -0.66 5.31
Li 1.89 0.77 5.61
Li 1.16 1.76 5.92
Li -0.05 2.13 6.23
Li -1.25 1.61 6.42
Li -2.07 0.38 6.89

Relaxed: Li24
Energy released: 6170 kJ/mol, ±2%

Heated to 2200 K, 1.5 ps at each temperature: Li17, 2 Li2 and 3 Li

Stick-man of single atoms of C, Cl and Mg, C7Cl6Mg6:

Start (Å):
C 2.13 -0.07 -0.01
Cl 0.92 1.78 0.00
Mg -0.97 1.79 -0.05
C -2.25 -0.05 -0.06
Cl -1.03 -1.71 -0.08
Mg 0.96 -1.73 -0.14
C -0.00 -4.16 -0.05
Cl 0.06 -6.19 -0.06
Mg 0.06 -8.27 0.03
C -4.90 -3.00 -0.02
Cl -2.84 -3.54 -0.02
Mg 2.93 -3.13 -0.08
C 4.75 -2.65 0.07
Cl -3.44 -13.78 0.04
Mg -2.50 -12.34 -0.02
C -1.50 -10.64 -0.13
Cl 1.46 -10.47 -0.00
Mg 2.32 -12.34 0.05
C 3.47 -13.74 -0.00

Relaxed: C6Cl5Mg6 and CCl
Energy released: 25.7 eV, ±2%

Heated to 2200 K, 1.5 ps at each temperature: C7Cl6Mg6